# Conformers (calculated, gas phase, atoms numbered as in the SMILES, hydrogens last, from a machine-learned potential, ±0.1 kcal/mol)

## CC(C)C[C@@](N)(O)C1CCC1

conformer  shape                                                                                        energy above the lowest (kcal/mol)
1          C1-C2-C4-C5 -66°; C2-C4-C5-N6 -47°; C4-C5-N6-H21 48°; C4-C5-O7-H23 -165°; C4-C5-C8-C9 -168°  0.00
2          C1-C2-C4-C5 176°; C2-C4-C5-N6 77°; C4-C5-N6-H21 -82°; C4-C5-O7-H23 -157°; C4-C5-C8-C9 -166°  0.05
3          C1-C2-C4-C5 169°; C2-C4-C5-N6 71°; C4-C5-N6-H21 57°; C4-C5-O7-H23 174°; C4-C5-C8-C9 81°      0.77
4          C1-C2-C4-C5 -175°; C2-C4-C5-N6 46°; C4-C5-N6-H21 -58°; C4-C5-O7-H23 -72°; C4-C5-C8-C9 -64°   0.80
5          C1-C2-C4-C5 171°; C2-C4-C5-N6 -47°; C4-C5-N6-H21 69°; C4-C5-O7-H23 -178°; C4-C5-C8-C9 -68°   1.06

## CC(C)(C)/C=N\OC(=O)CCO

conformer  shape                                                                                                                            energy above the lowest (kcal/mol)
1          C1-C2-C5-N6 180°; C5-N6-O7-C8 -179°; N6-O7-C8-O9 -179°; O7-C8-C10-C11 177°; C8-C10-C11-O12 64°; hydrogen bond O12-H···O9 2.17 Å  0.00
2          C1-C2-C5-N6 62°; C5-N6-O7-C8 -180°; N6-O7-C8-O9 -1°; O7-C8-C10-C11 172°; C8-C10-C11-O12 64°; hydrogen bond O12-H···O9 2.17 Å     0.80
3          C1-C2-C5-N6 61°; C5-N6-O7-C8 -178°; N6-O7-C8-O9 180°; O7-C8-C10-C11 -180°; C8-C10-C11-O12 -177°                                  3.18
4          C1-C2-C5-N6 180°; C5-N6-O7-C8 174°; N6-O7-C8-O9 172°; O7-C8-C10-C11 86°; C8-C10-C11-O12 -85°; hydrogen bond O12-H···N6 1.95 Å    3.28

## C=C(C)[C@@H]1CC[C@@H](c2ccco2)C1=O

conformer  shape                                energy above the lowest (kcal/mol)
1          C1-C2-C4-C5 8°; C6-C7-C8-C9 -129°    0.00
2          C1-C2-C4-C5 -118°; C6-C7-C8-C9 123°  0.13
3          C1-C2-C4-C5 11°; C6-C7-C8-C9 123°    0.29
4          C1-C2-C4-C5 8°; C6-C7-C8-C9 129°     0.50
5          C1-C2-C4-C5 10°; C6-C7-C8-C9 -135°   0.66

## C=C(C)[C@@H]1CC[C@H](c2ccco2)C1=O

conformer  shape                                 energy above the lowest (kcal/mol)
1          C1-C2-C4-C5 -126°; C6-C7-C8-C9 -135°  0.00
2          C1-C2-C4-C5 8°; C6-C7-C8-C9 128°      0.11
3          C1-C2-C4-C5 -112°; C6-C7-C8-C9 133°   0.12
4          C1-C2-C4-C5 15°; C6-C7-C8-C9 -123°    0.12
5          C1-C2-C4-C5 9°; C6-C7-C8-C9 -116°     0.30

## O=S(=O)(Nc1ccccc1)[C@@H]1NCC[C@@H]2CCC[C@@H]21

conformer  shape                                                                                                                     energy above the lowest (kcal/mol)
1          O1-S2-N4-C5 -177°; S2-N4-C5-C6 -126°; O1-S2-C11-N12 -179°; S2 on C11 equatorial; C16 on C15 equatorial; C18 on C19 axial  0.00
2          O1-S2-N4-C5 -7°; S2-N4-C5-C6 125°; O1-S2-C11-N12 41°; S2 on C11 equatorial; C16 on C15 equatorial; C18 on C19 axial       0.17
3          O1-S2-N4-C5 -178°; S2-N4-C5-C6 57°; O1-S2-C11-N12 -84°; S2 on C11 equatorial; C16 on C15 equatorial; C18 on C19 axial     1.01
4          O1-S2-N4-C5 171°; S2-N4-C5-C6 44°; O1-S2-C11-N12 59°; S2 on C11 equatorial; C16 on C15 equatorial; C18 on C19 axial       1.25
5          O1-S2-N4-C5 141°; S2-N4-C5-C6 -143°; O1-S2-C11-N12 159°; S2 on C11 equatorial; C16 on C15 equatorial; C18 on C19 axial    1.41

## O=S(=O)(Nc1ccccc1)[C@@H]1NCC[C@H]2CCC[C@H]21

conformer  shape                                                                                                             energy above the lowest (kcal/mol)
1          O1-S2-N4-C5 170°; S2-N4-C5-C6 -125°; O1-S2-C11-N12 85°; S2 on C11 axial; C16 on C15 equatorial; C18 on C19 axial  0.00
2          O1-S2-N4-C5 50°; S2-N4-C5-C6 125°; O1-S2-C11-N12 82°; S2 on C11 axial; C16 on C15 equatorial; C18 on C19 axial    0.44
3          O1-S2-N4-C5 52°; S2-N4-C5-C6 -59°; O1-S2-C11-N12 87°; S2 on C11 axial; C16 on C15 equatorial; C18 on C19 axial    0.44
4          O1-S2-N4-C5 179°; S2-N4-C5-C6 53°; O1-S2-C11-N12 -167°; S2 on C11 axial; C16 on C15 equatorial; C18 on C19 axial  0.66